Computed enthalpies of isomers of C10H16O (gas phase, 298.15 K, from a machine-learned potential, ±0.5 kcal/mol):

{"isomer": "CC(C)[C@@H]1C=C[C@H](CO)C=C1", "enthalpy_above_the_lowest_of_these_kcal_per_mol": 0.0}
{"isomer": "CC[C@@H]1C=C[C@H](CCO)C=C1", "enthalpy_above_the_lowest_of_these_kcal_per_mol": 1.4}